Electron affinities of radicals (computed, gas phase, 298.15 K, ±0.5 kcal/mol):

radical: anion | electron affinity (kcal/mol)
C#CC(C)[CH]C(N)=O: C#CC(C)[CH-]C(N)=O | 39.7
C#CC(C)[CH]C(=O)OC: C#CC(C)[CH-]C(=O)OC | 42.3
C#CC(C)[CH]C(C)=O: C#CC(C)[CH-]C(C)=O | 45.6
C#CC(C)CC([CH2])=O: C#CC(C)CC([CH2-])=O | 48.0
C#CC(C)C[S]: C#CC(C)C[S-] | 51.7
C#CC(C)[CH]S(C)(=O)=O: C#CC(C)[CH-]S(C)(=O)=O | 52.0
C#CC(C)CS([CH2])(=O)=O: C#CC(C)CS([CH2-])(=O)=O | 55.3
[C]#CC(C)CN(C)C: [C-]#CC(C)CN(C)C | 67.7
[C]#CC(C)CC=C: [C-]#CC(C)CC=C | 69.2
[C]#CC(C)CC(=O)OC: [C-]#CC(C)CC(=O)OC | 70.2
C#CC(C)CC([NH])=O: C#CC(C)CC([NH-])=O | 70.4
[C]#CC(C)CF: [C-]#CC(C)CF | 72.9
[C]#CC(C)CC(C)=O: [C-]#CC(C)CC(C)=O | 74.2
[C]#CC(C)CS: [C-]#CC(C)CS | 74.5
[C]#CC(C)CC(N)=O: [C-]#CC(C)CC(N)=O | 81.1
[C]#CC(C)CS(C)(=O)=O: [C-]#CC(C)CS(C)(=O)=O | 82.2